Reaction energies, calculated (gas phase, 298.15 K, ±0.6 to 1.1 kcal/mol):

reaction	type	heat of reaction (kcal/mol)	Gibbs energy of reaction (kcal/mol)	log10 K
Nc1cc2c(cc1NCc1cccnn1)CC(Cl)NC2 + hydrogen chloride (Cl) -> Nc1cc2c(cc1NCc1cccnn1)CCNC2 + chlorine (ClCl)	reverse of the chlorination of a saturated carbon	32.8	32.9	-24.1
Nc1cc2c(cc1NC(Cl)c1cccnn1)CCNC2 + hydrogen chloride (Cl) -> Nc1cc2c(cc1NCc1cccnn1)CCNC2 + chlorine (ClCl)	reverse of the chlorination of a saturated carbon	33.0	32.7	-23.9
CNc1cc2c(cc1N)CNCC2 + Cc1cccnn1 -> Nc1cc2c(cc1NCc1cccnn1)CCNC2 + methane (C)	reverse of the exchange of groups with methane	-4.4	-0.6	0.4
Nc1cc2c(c([N+](=O)[O-])c1NCc1cccnn1)CCNC2 + water (O) -> Nc1cc2c(cc1NCc1cccnn1)CCNC2 + nitric acid (O[N+](=O)[O-])	reverse of the nitration of the aromatic ring with nitric acid	26.5	25.2	-18.5
C#Cc1coc(Cl)c1Cl + hydrogen chloride (Cl) -> C#Cc1cocc1Cl + chlorine (ClCl)	reverse of the chlorination of the aromatic ring	25.7	25.2	-18.5
acetylene (C#C) + Cc1cocc1Cl -> C#Cc1cocc1Cl + methane (C)	reverse of the exchange of groups with methane	-6.0	-5.8	4.2
C#Cc1c(Cl)coc1[N+](=O)[O-] + water (O) -> C#Cc1cocc1Cl + nitric acid (O[N+](=O)[O-])	reverse of the nitration of the aromatic ring with nitric acid	21.9	20.7	-15.1
C#Cc1c(Cl)coc1Cl + hydrogen chloride (Cl) -> C#Cc1cocc1Cl + chlorine (ClCl)	reverse of the chlorination of the aromatic ring	26.1	25.6	-18.8